## Loss of carbon dioxide by substituent (computed, gas phase, 298.15 K, from a machine-learned potential, ±0.03 eV)

| substituent | molecule | product | reaction enthalpy (eV) |
| --- | --- | --- | --- |
| 2-thienyl | O=C(O)C(Cc1cccs1)C(F)(F)F | FC(F)(F)CCc1cccs1 + O=C=O | -0.459 |
| chloromethyl | O=C(O)C(CCCl)C(F)(F)F | FC(F)(F)CCCCl + O=C=O | -0.473 |
| methoxymethyl | COCCC(C(=O)O)C(F)(F)F | COCCCC(F)(F)F + O=C=O | -0.467 |
| hydroxymethyl | O=C(O)C(CCO)C(F)(F)F | OCCCC(F)(F)F + O=C=O | -0.455 |
| 4-cyanophenyl | N#Cc1ccc(CC(C(=O)O)C(F)(F)F)cc1 | N#Cc1ccc(CCC(F)(F)F)cc1 + O=C=O | -0.462 |